## Isomers (calculated, gas phase, 298.15 K)

### C9H12O (±0.2 kcal/mol)

| isomer | relative enthalpy (kcal/mol) |
| --- | --- |
| C=CCC(=C)/C=C/[C@@H]1CO1 | 0.0 |
| C=CCC(=C)/C=C\[C@@H]1CO1 | 4.0 |

### C9H9F3O2 (±0.2 kcal/mol)

| isomer | relative enthalpy (kcal/mol) |
| --- | --- |
| C#CC/C=C/OCC(=C)OC(F)(F)F | 0.0 |
| C#CC/C=C\OCC(=C)OC(F)(F)F | 0.0 |

### C16H16F3NOS2 (±0.3 kcal/mol)

| isomer | relative enthalpy (kcal/mol) |
| --- | --- |
| O=C(Nc1cccc(C(F)(F)F)c1)[C@@H]1CS[C@@H]2[C@@H]3CSC[C@@H]3[C@@H]21 | 0.0 |
| O=C(Nc1cccc(C(F)(F)F)c1)[C@@H]1CS[C@@H]2[C@H]3CSC[C@@H]3[C@@H]21 | 14.2 |
| O=C(Nc1cccc(C(F)(F)F)c1)[C@@H]1CS[C@@H]2[C@@H]3CSC[C@@H]3[C@H]21 | 17.0 |

### C12H16O (±0.2 kcal/mol)

| isomer | relative enthalpy (kcal/mol) |
| --- | --- |
| CCC/C(O)=C/Cc1ccccc1 | 0.0 |
| CCC/C(O)=C\Cc1ccccc1 | 1.8 |

### C6H10NOP (±0.4 kcal/mol)

| isomer | relative enthalpy (kcal/mol) |
| --- | --- |
| CP(C)[C@@H](C=O)CC#N | 0.0 |
| CP(C)/N=C/C=C/C=O | 9.0 |
| C[P@@](CN)c1ccoc1 | 9.0 |
| CP(C)[C@@H](O)/C=C\C#N | 9.5 |
| CP(C)/C=C/[C@@H](O)C#N | 13.3 |
| C=C[C@@H](OC#N)P(C)C | 27.9 |
| CP(C)[C@@H]1C=C1C(N)=O | 33.0 |

### C13H16N4O3S (±0.3 kcal/mol)

| isomer | relative enthalpy (kcal/mol) |
| --- | --- |
| C[C@@H](C(=O)O[C@H](C)N(C)c1ncns1)c1cccnc1O | 0.0 |
| C[C@H](C(=O)O[C@H](C)N(C)c1ncns1)c1cccnc1O | 0.8 |

### C8H12NO2P (±0.2 kcal/mol)

| isomer | relative enthalpy (kcal/mol) |
| --- | --- |
| C=C[C@@H]1C(=O)NC(=O)[C@H]1P(C)C | 0.0 |
| C=C[C@@H]1C(=O)NC(=O)[C@@H]1P(C)C | 1.6 |

### C10H8Cl2 (±0.2 kcal/mol)

| isomer | relative enthalpy (kcal/mol) |
| --- | --- |
| Cl/C=C\C=C\c1ccc(Cl)cc1 | 0.0 |
| Cl/C=C/C=C/c1ccc(Cl)cc1 | 0.6 |
| Cl/C=C\C=C/c1ccc(Cl)cc1 | 2.5 |
| Cl/C=C/C=C\c1ccc(Cl)cc1 | 2.9 |